## Computed conformers (isolated molecules, atoms numbered as in the SMILES, hydrogens last, from a machine-learned potential, ±0.1 kcal/mol)

### O=[N+]([O-])[C@H]1CSc2cc(O[C@@H]3C[C@@H](Cl)CN3)ccc21

conformer	shape	ΔE (kcal/mol)
1	O1-N2-C4-C5 -10°; C8-C9-O10-C11 5°; C9-O10-C11-C12 -174°	0.00
2	O1-N2-C4-C5 -8°; C8-C9-O10-C11 5°; C9-O10-C11-C12 -176°	0.02
3	O1-N2-C4-C5 -12°; C8-C9-O10-C11 5°; C9-O10-C11-C12 -83°	0.74
4	O1-N2-C4-C5 -24°; C8-C9-O10-C11 179°; C9-O10-C11-C12 -174°	0.80

### O=[N+]([O-])[C@H]1Cc2[nH]nnc2[C@H]1Sc1ncc(/C(=N/O)C(F)(F)F)[nH]1

conformer	shape	ΔE (kcal/mol)
1	O1-N2-C4-C5 -176°; C10-C11-S12-C13 30°; C11-S12-C13-N14 91°; C15-C16-C17-N18 -179°; C17-N18-O19-H31 -178°	0.00
2	O1-N2-C4-C5 -177°; C10-C11-S12-C13 30°; C11-S12-C13-N14 89°; C15-C16-C17-N18 177°; C17-N18-O19-H31 -179°	0.02
3	O1-N2-C4-C5 -36°; C10-C11-S12-C13 -171°; C11-S12-C13-N14 13°; C15-C16-C17-N18 -179°; C17-N18-O19-H31 -180°	1.84
4	O1-N2-C4-C5 153°; C10-C11-S12-C13 -83°; C11-S12-C13-N14 -133°; C15-C16-C17-N18 -179°; C17-N18-O19-H31 -180°; hydrogen bond N24-H···N9 2.04 Å	2.70

### O=[N+]([O-])[C@H]1Cc2[nH]nnc2[C@H]1Sc1ncc(/C(=N\O)C(F)(F)F)[nH]1

conformer	shape	ΔE (kcal/mol)
1	O1-N2-C4-C5 6°; C10-C11-S12-C13 31°; C11-S12-C13-N14 92°; C15-C16-C17-N18 -178°; C17-N18-O19-H31 176°; hydrogen bond N24-H···O19 2.06 Å	0.00
2	O1-N2-C4-C5 -36°; C10-C11-S12-C13 -173°; C11-S12-C13-N14 17°; C15-C16-C17-N18 -180°; C17-N18-O19-H31 180°; hydrogen bond N24-H···O19 2.06 Å	2.13
3	O1-N2-C4-C5 145°; C10-C11-S12-C13 -170°; C11-S12-C13-N14 10°; C15-C16-C17-N18 -179°; C17-N18-O19-H31 180°; hydrogen bond N24-H···O19 2.06 Å	2.14

### O=[N+]([O-])[C@H]1Cc2[nH]nnc2[C@@H]1Sc1ncc(/C(=N/O)C(F)(F)F)[nH]1

conformer	shape	ΔE (kcal/mol)
1	O1-N2-C4-C5 -13°; C10-C11-S12-C13 -41°; C11-S12-C13-N14 -87°; C15-C16-C17-N18 180°; C17-N18-O19-H31 179°	0.00
2	O1-N2-C4-C5 -106°; C10-C11-S12-C13 -44°; C11-S12-C13-N14 -84°; C15-C16-C17-N18 179°; C17-N18-O19-H31 178°	0.29
3	O1-N2-C4-C5 82°; C10-C11-S12-C13 -43°; C11-S12-C13-N14 -85°; C15-C16-C17-N18 -178°; C17-N18-O19-H31 178°	0.33
4	O1-N2-C4-C5 -92°; C10-C11-S12-C13 175°; C11-S12-C13-N14 10°; C15-C16-C17-N18 -179°; C17-N18-O19-H31 180°	2.33

### O=[N+]([O-])[C@H]1Cc2[nH]nnc2[C@@H]1Sc1ncc(/C(=N\O)C(F)(F)F)[nH]1

conformer	shape	ΔE (kcal/mol)
1	O1-N2-C4-C5 -10°; C10-C11-S12-C13 -41°; C11-S12-C13-N14 -89°; C15-C16-C17-N18 178°; C17-N18-O19-H31 -176°; hydrogen bond N24-H···O19 2.06 Å	0.00
2	O1-N2-C4-C5 -99°; C10-C11-S12-C13 -43°; C11-S12-C13-N14 -84°; C15-C16-C17-N18 179°; C17-N18-O19-H31 -176°; hydrogen bond N24-H···O19 2.07 Å	0.32
3	O1-N2-C4-C5 -66°; C10-C11-S12-C13 -45°; C11-S12-C13-N14 -81°; C15-C16-C17-N18 5°; C17-N18-O19-H31 -180°	2.60
4	O1-N2-C4-C5 -92°; C10-C11-S12-C13 175°; C11-S12-C13-N14 12°; C15-C16-C17-N18 -178°; C17-N18-O19-H31 179°; hydrogen bond N24-H···O19 2.05 Å	2.67

### O=[N+]([O-])[C@H]1Cc2c[nH]c(CCCc3ccccc3)c2N1

conformer	shape	ΔE (kcal/mol)
1	O1-N2-C4-C5 53°; N8-C9-C10-C11 52°; C9-C10-C11-C12 60°; C10-C11-C12-C13 59°; C11-C12-C13-C14 70°	0.00
2	O1-N2-C4-C5 -127°; N8-C9-C10-C11 110°; C9-C10-C11-C12 -85°; C10-C11-C12-C13 55°; C11-C12-C13-C14 -119°	0.40
3	O1-N2-C4-C5 56°; N8-C9-C10-C11 107°; C9-C10-C11-C12 -56°; C10-C11-C12-C13 -55°; C11-C12-C13-C14 -53°	0.66
4	O1-N2-C4-C5 -129°; N8-C9-C10-C11 -59°; C9-C10-C11-C12 -61°; C10-C11-C12-C13 -63°; C11-C12-C13-C14 -75°	0.69
5	O1-N2-C4-C5 54°; N8-C9-C10-C11 -108°; C9-C10-C11-C12 58°; C10-C11-C12-C13 57°; C11-C12-C13-C14 -121°	1.14